**Effects of one substituent, calculated (gas phase, 298.15 K, ±0.02 eV)**

**Bond dissociation enthalpy**

substituent	molecule	product	bond dissociation enthalpy (eV)
methoxy	COCNS(=O)(=O)c1cccc(OC(C)=O)c1	COC[N]S(=O)(=O)c1cccc(OC(C)=O)c1 + [H]	4.486
cyano	CC(=O)Oc1cccc(S(=O)(=O)NCC#N)c1	CC(=O)Oc1cccc(S(=O)(=O)[N]CC#N)c1 + [H]	4.510
ethynyl	C#CCNS(=O)(=O)c1cccc(OC(C)=O)c1	C#CC[N]S(=O)(=O)c1cccc(OC(C)=O)c1 + [H]	4.524
hydroxy	CC(=O)Oc1cccc(S(=O)(=O)NCO)c1	CC(=O)Oc1cccc(S(=O)(=O)[N]CO)c1 + [H]	4.561
bromo	CC(=O)Oc1cccc(S(=O)(=O)NCBr)c1	CC(=O)Oc1cccc(S(=O)(=O)[N]CBr)c1 + [H]	4.577
carbamoyl	CC(=O)Oc1cccc(S(=O)(=O)NCC(N)=O)c1	CC(=O)Oc1cccc(S(=O)(=O)[N]CC(N)=O)c1 + [H]	4.599
carboxy	CC(=O)Oc1cccc(S(=O)(=O)NCC(=O)O)c1	CC(=O)Oc1cccc(S(=O)(=O)[N]CC(=O)O)c1 + [H]	4.607
formyl	CC(=O)Oc1cccc(S(=O)(=O)NCC=O)c1	CC(=O)Oc1cccc(S(=O)(=O)[N]CC=O)c1 + [H]	4.641

substituent	molecule	product	bond dissociation enthalpy (eV)
2-furyl	O=CCOC(=O)Cc1ccco1	O=C[CH]OC(=O)Cc1ccco1 + [H]	3.862
ethyl	CCCC(=O)OCC=O	CCCC(=O)O[CH]C=O + [H]	3.865
methoxy	COCC(=O)OCC=O	COCC(=O)O[CH]C=O + [H]	3.876
hydroxy	O=CCOC(=O)CO	O=C[CH]OC(=O)CO + [H]	3.880
fluoro	O=CCOC(=O)CF	O=C[CH]OC(=O)CF + [H]	3.887
formyl	O=CCOC(=O)CC=O	O=C[CH]OC(=O)CC=O + [H]	3.890
dimethylamino	CN(C)CC(=O)OCC=O	CN(C)CC(=O)O[CH]C=O + [H]	3.905
nitro	O=CCOC(=O)C[N+](=O)[O-]	O=C[CH]OC(=O)C[N+](=O)[O-] + [H]	3.933

**Deprotonation enthalpy**

substituent	molecule	product	deprotonation enthalpy (eV)
methylsulfonyl	CS(=O)(=O)CC(=O)C(O)CCl	CS(=O)(=O)[CH-]C(=O)C(O)CCl	14.278
chloromethyl	O=C(CCCl)C(O)CCl	O=C([CH-]CCl)C(O)CCl	14.648
dimethylphosphino	CP(C)CC(=O)C(O)CCl	CP(C)[CH-]C(=O)C(O)CCl	14.839
methoxymethyl	COCCC(=O)C(O)CCl	COC[CH-]C(=O)C(O)CCl	14.921
methylthio	CSCC(=O)C(O)CCl	CS[CH-]C(=O)C(O)CCl	14.935
hydroxy	O=C(CO)C(O)CCl	O=C([CH-]O)C(O)CCl	14.946
aminomethyl	NCCC(=O)C(O)CCl	NC[CH-]C(=O)C(O)CCl	15.067
H	CC(=O)C(O)CCl	[CH2-]C(=O)C(O)CCl	15.202